# Electron affinities of radicals (calculated, isolated molecules, 298.15 K, ±0.5 kcal/mol)

radical	anion	electron affinity (kcal/mol)
[C]#Cc1ccc(-c2cccs2)s1	[C-]#Cc1ccc(-c2cccs2)s1	73.1
[C]#Cc1ccc(Br)s1	[C-]#Cc1ccc(Br)s1	76.6
[C]#Cc1ccc(C(=O)OC)s1	[C-]#Cc1ccc(C(=O)OC)s1	80.8
[C]#Cc1ccc(C(C)=O)s1	[C-]#Cc1ccc(C(C)=O)s1	82.1
C#Cc1ccc(C([CH2])=O)s1	C#Cc1ccc(C([CH2-])=O)s1	54.3
[C]#Cc1ccc(C(C)C)s1	[C-]#Cc1ccc(C(C)C)s1	69.6
[C]#Cc1ccc(C(N)=O)s1	[C-]#Cc1ccc(C(N)=O)s1	81.1
C#Cc1ccc(C([NH])=O)s1	C#Cc1ccc(C([NH-])=O)s1	76.8